Conformers (computed, isolated molecules, atoms numbered as in the SMILES, hydrogens last, machine-learned potential, ±0.004 eV):

**C=COC/C=C\C(=C)C**

conformer: shape, relative energy (eV)
1: C1-C2-O3-C4 0°; C2-O3-C4-C5 -180°; O3-C4-C5-C6 -145°; C5-C6-C7-C8 -42°, 0.000
2: C1-C2-O3-C4 1°; C2-O3-C4-C5 78°; O3-C4-C5-C6 -138°; C5-C6-C7-C8 -45°, 0.013
3: C1-C2-O3-C4 1°; C2-O3-C4-C5 179°; O3-C4-C5-C6 98°; C5-C6-C7-C8 -44°, 0.014
4: C1-C2-O3-C4 0°; C2-O3-C4-C5 179°; O3-C4-C5-C6 170°; C5-C6-C7-C8 177°, 0.023
5: C1-C2-O3-C4 -2°; C2-O3-C4-C5 74°; O3-C4-C5-C6 -165°; C5-C6-C7-C8 -179°, 0.042

**C=COC/C=C/C(=O)O**

1: C1-C2-O3-C4 0°; C2-O3-C4-C5 180°; O3-C4-C5-C6 0°; C5-C6-C7-O8 0°; C6-C7-O9-H17 180°, 0.000
2: C1-C2-O3-C4 0°; C2-O3-C4-C5 -180°; O3-C4-C5-C6 0°; C5-C6-C7-O8 -180°; C6-C7-O9-H17 -180°, 0.020
3: C1-C2-O3-C4 -6°; C2-O3-C4-C5 82°; O3-C4-C5-C6 2°; C5-C6-C7-O8 1°; C6-C7-O9-H17 180°, 0.035
4: C1-C2-O3-C4 -1°; C2-O3-C4-C5 -178°; O3-C4-C5-C6 -132°; C5-C6-C7-O8 1°; C6-C7-O9-H17 180°, 0.049
5: C1-C2-O3-C4 0°; C2-O3-C4-C5 178°; O3-C4-C5-C6 132°; C5-C6-C7-O8 180°; C6-C7-O9-H17 180°, 0.056

**C=COC/C=C\C(=O)O**

1: C1-C2-O3-C4 0°; C2-O3-C4-C5 -180°; O3-C4-C5-C6 180°; C5-C6-C7-O8 0°; C6-C7-O9-H17 180°, 0.000
2: C1-C2-O3-C4 -1°; C2-O3-C4-C5 75°; O3-C4-C5-C6 -179°; C5-C6-C7-O8 -1°; C6-C7-O9-H17 180°, 0.031
3: C1-C2-O3-C4 0°; C2-O3-C4-C5 -179°; O3-C4-C5-C6 -180°; C5-C6-C7-O8 179°; C6-C7-O9-H17 -180°, 0.075

**C=COC/C=C/C(=O)OC**

1: C1-C2-O3-C4 0°; C2-O3-C4-C5 -180°; O3-C4-C5-C6 0°; C5-C6-C7-O8 0°; C6-C7-O9-C10 -180°, 0.000
2: C1-C2-O3-C4 -6°; C2-O3-C4-C5 83°; O3-C4-C5-C6 3°; C5-C6-C7-O8 1°; C6-C7-O9-C10 180°, 0.034
3: C1-C2-O3-C4 0°; C2-O3-C4-C5 -180°; O3-C4-C5-C6 -1°; C5-C6-C7-O8 -180°; C6-C7-O9-C10 180°, 0.035
4: C1-C2-O3-C4 0°; C2-O3-C4-C5 178°; O3-C4-C5-C6 131°; C5-C6-C7-O8 -1°; C6-C7-O9-C10 -180°, 0.044
5: C1-C2-O3-C4 -6°; C2-O3-C4-C5 82°; O3-C4-C5-C6 2°; C5-C6-C7-O8 -179°; C6-C7-O9-C10 -180°, 0.069

**C=COC/C=C\C(=O)OC**

1: C1-C2-O3-C4 0°; C2-O3-C4-C5 180°; O3-C4-C5-C6 -180°; C5-C6-C7-O8 0°; C6-C7-O9-C10 180°, 0.000
2: C1-C2-O3-C4 1°; C2-O3-C4-C5 -74°; O3-C4-C5-C6 179°; C5-C6-C7-O8 2°; C6-C7-O9-C10 180°, 0.031
3: C1-C2-O3-C4 0°; C2-O3-C4-C5 180°; O3-C4-C5-C6 -179°; C5-C6-C7-O8 178°; C6-C7-O9-C10 -180°, 0.078
4: C1-C2-O3-C4 -160°; C2-O3-C4-C5 76°; O3-C4-C5-C6 178°; C5-C6-C7-O8 0°; C6-C7-O9-C10 180°, 0.120

**C=COC/C=C/C(N)=O**

1: C1-C2-O3-C4 0°; C2-O3-C4-C5 179°; O3-C4-C5-C6 0°; C5-C6-C7-N8 180°; C6-C7-N8-H17 2°, 0.000
2: C1-C2-O3-C4 -7°; C2-O3-C4-C5 82°; O3-C4-C5-C6 2°; C5-C6-C7-N8 -179°; C6-C7-N8-H17 2°, 0.033
3: C1-C2-O3-C4 1°; C2-O3-C4-C5 178°; O3-C4-C5-C6 129°; C5-C6-C7-N8 177°; C6-C7-N8-H17 -12°, 0.060
4: C1-C2-O3-C4 0°; C2-O3-C4-C5 -178°; O3-C4-C5-C6 -128°; C5-C6-C7-N8 -22°; C6-C7-N8-H17 -172°, 0.092
5: C1-C2-O3-C4 171°; C2-O3-C4-C5 178°; O3-C4-C5-C6 -1°; C5-C6-C7-N8 180°; C6-C7-N8-H17 180°, 0.095